Computed vibrations of O=C(O)Cc1cccnc1-c1ccccc1, C13H11NO2 (gas phase, harmonic)

Frequencies (harmonic, cm-1): 26, 44, 62, 75, 100, 115, 209, 274, 285, 322, 377, 400, 414, 473, 509, 538, 568, 598, 625, 630, 654, 670, 715, 742, 766, 806, 808, 867, 873, 898, 941, 949, 966, 996, 998, 1009, 1017, 1039, 1064, 1084, 1101, 1131, 1158, 1173, 1192, 1200, 1219, 1274, 1288, 1317, 1319, 1333, 1356, 1410, 1460, 1474, 1478, 1494, 1537, 1613, 1628, 1639, 1654, 1820, 3058, 3110, 3173, 3177, 3179, 3186, 3194, 3201, 3209, 3211, 3772
Zero-point energy: 558 kJ/mol
Entropy at 298.15 K (vibrations below 60 cm^-1 counted as 60): 482.4 J/(mol K)
Rotational constants (GHz): 0.659, 0.494, 0.309